**Electron affinities of radicals (computed, isolated molecules, 298.15 K, from a machine-learned potential, ±3 kJ/mol)**

radical                                 anion                                    electron affinity (kJ/mol)
C[N]c1cccc(C(=O)O)c1                    C[N-]c1cccc(C(=O)O)c1                    186.3
CC(C)(C)c1cccc(S(=O)(=O)N[CH]C(=O)O)c1  CC(C)(C)c1cccc(S(=O)(=O)N[CH-]C(=O)O)c1  223.9
CNc1cccc(C([O])=O)c1                    CNc1cccc(C(=O)[O-])c1                    338.0
CC(C)(C)c1cccc(S(=O)(=O)[N]CC(=O)O)c1   CC(C)(C)c1cccc(S(=O)(=O)[N-]CC(=O)O)c1   383.9
CC(C)(C)c1cccc(S(=O)(=O)NCC([O])=O)c1   CC(C)(C)c1cccc(S(=O)(=O)NCC(=O)[O-])c1   426.7